**Bond strengths, calculated (gas phase, 298.15 K, machine-learned potential, ±0.4 kcal/mol)**

N#CCN=CCC=O

bond: radicals formed; bond dissociation enthalpy (kcal/mol)
C-C: [C]#N + [CH2]N=CCC=O; 105.7
C-H: N#CCN=[C]CC=O + hydrogen atom ([H]); 98.4
C-H: N#CCN=CC[C]=O + hydrogen atom ([H]); 89.9
C-H: N#CCN=C[CH]C=O + hydrogen atom ([H]); 86.6
C-C: [CH]=NCC#N + [CH2]C=O; 83.9
C-H: N#C[CH]N=CCC=O + hydrogen atom ([H]); 83.4
C-C: [CH2]C=NCC#N + formyl radical ([CH]=O); 71.9
C-N: [CH2]C#N + [N]=CCC=O; 65.6

C=CCCC(=S)OC

C-H: [CH]=CCCC(=S)OC + hydrogen atom ([H]); 111.5
C-H: C=[C]CCC(=S)OC + hydrogen atom ([H]); 108.2
C-C: vinyl radical ([CH]=C) + [CH2]CC(=S)OC; 101.3
C-H: [CH2]OC(=S)CCC=C + hydrogen atom ([H]); 99.5
C-O: C=CCC[C]=S + methoxy radical (C[O]); 96.3
C-C: [CH2]CC=C + CO[C]=S; 90.3
C-H: C=CC[CH]C(=S)OC + hydrogen atom ([H]); 88.5
C-H: C=C[CH]CC(=S)OC + hydrogen atom ([H]); 85.8
C-C: allyl radical ([CH2]C=C) + [CH2]C(=S)OC; 64.7
C-O: C=CCCC([O])=S + methyl radical ([CH3]); 63.1

C=C(C)CO[SiH3]

O-Si: C=C(C)C[O] + [SiH3]; 112.3
C-H: [CH]=C(C)CO[SiH3] + hydrogen atom ([H]); 112.1
C-C: C=[C]CO[SiH3] + methyl radical ([CH3]); 101.6
C-C: C=[C]C + [CH2]O[SiH3]; 96.1
Si-H: C=C(C)CO[SiH2] + hydrogen atom ([H]); 92.7
C-H: [CH2]C(=C)CO[SiH3] + hydrogen atom ([H]); 89.4
C-O: [CH2]C(=C)C + [O][SiH3]; 82.9
C-H: C=C(C)[CH]O[SiH3] + hydrogen atom ([H]); 82.9

OCC1CCCC1O

O-H: [O]CC1CCCC1O + hydrogen atom ([H]); 106.1
O-H: [O]C1CCCC1CO + hydrogen atom ([H]); 104.8
C-H: OCC1CC[CH]C1O + hydrogen atom ([H]); 97.1
C-H: OCC1[CH]CCC1O + hydrogen atom ([H]); 96.4
C-H: OCC1C[CH]CC1O + hydrogen atom ([H]); 96.2
C-H: OC[C]1CCCC1O + hydrogen atom ([H]); 95.9
C-O: hydroxyl radical ([OH]) + [CH2]C1CCCC1O; 95.2
C-O: OCC1[CH]CCC1 + hydroxyl radical ([OH]); 94.7
C-H: O[CH]C1CCCC1O + hydrogen atom ([H]); 93.6
C-H: OCC1CCC[C]1O + hydrogen atom ([H]); 91.7
C-C: [CH2]O + OC1[CH]CCC1; 85.3

CC(Br)C(F)(F)F

C-F: CC(Br)[C](F)F + fluorine atom ([F]); 123.9
C-H: [CH2]C(Br)C(F)(F)F + hydrogen atom ([H]); 101.1
C-H: C[C](Br)C(F)(F)F + hydrogen atom ([H]); 98.6
C-C: C[CH]Br + F[C](F)F; 95.5
C-C: methyl radical ([CH3]) + FC(F)(F)[CH]Br; 91.7
C-Br: C[CH]C(F)(F)F + bromine atom ([Br]); 67.8

CC(O)([SiH3])C#N

C-C: C[C](O)[SiH3] + [C]#N; 107.2
C-H: [CH2]C(O)([SiH3])C#N + hydrogen atom ([H]); 100.9
O-H: CC([O])([SiH3])C#N + hydrogen atom ([H]); 98.6
Si-H: CC(O)([SiH2])C#N + hydrogen atom ([H]); 92.7
C-O: C[C]([SiH3])C#N + hydroxyl radical ([OH]); 79.4
C-C: methyl radical ([CH3]) + N#C[C](O)[SiH3]; 73.6
C-Si: C[C](O)C#N + [SiH3]; 67.4

NC=CC=C[SiH3]

C-C: [CH]=CN + [CH]=C[SiH3]; 116.6
C-H: N[C]=CC=C[SiH3] + hydrogen atom ([H]); 107.8
C-H: NC=[C]C=C[SiH3] + hydrogen atom ([H]); 105.2
C-H: NC=CC=[C][SiH3] + hydrogen atom ([H]); 104.4
C-N: amino radical ([NH2]) + [CH]=CC=C[SiH3]; 104.3
C-Si: [CH]=CC=CN + [SiH3]; 99.2
C-H: NC=C[C]=C[SiH3] + hydrogen atom ([H]); 98.0
Si-H: NC=CC=C[SiH2] + hydrogen atom ([H]); 89.3
N-H: [NH]C=CC=C[SiH3] + hydrogen atom ([H]); 82.4

C=CC(C)(O)OC

C-H: [CH]=CC(C)(O)OC + hydrogen atom ([H]); 111.4
C-H: C=[C]C(C)(O)OC + hydrogen atom ([H]); 110.6
O-H: C=CC(C)([O])OC + hydrogen atom ([H]); 107.4
C-H: [CH2]C(O)(C=C)OC + hydrogen atom ([H]); 103.1
C-C: vinyl radical ([CH]=C) + CO[C](C)O; 97.6
C-H: [CH2]OC(C)(O)C=C + hydrogen atom ([H]); 96.9
C-O: C=C[C](C)OC + hydroxyl radical ([OH]); 86.2
C-O: C=CC(C)([O])O + methyl radical ([CH3]); 83.7
C-C: C=C[C](O)OC + methyl radical ([CH3]); 75.5
C-O: C=C[C](C)O + methoxy radical (C[O]); 73.4